**Calculated proton affinities of COC(=O)c1ccc(Cl)[nH]1 (gas phase, 298.15 K, ±0.5 kcal/mol)**

ion formed: atom, proton affinity (kcal/mol)
- COC(=[OH+])c1ccc(Cl)[nH]1: O, 204.0
- C[OH+]C(=O)c1ccc(Cl)[nH]1: O, 181.1